Calculated isomers (isolated molecules, 298.15 K)

C15H24FN3O2Si (±1.3 kJ/mol):

isomer,enthalpy above the lowest of these (kJ/mol)
CC(C)(C)[C@@H](O)[Si](C)(C)c1ccoc1[C@H](CF)n1cncn1,0
CC(C)(C)[C@@H](O)[Si](C)(C)c1ccoc1[C@@H](CF)n1cncn1,0

C5H9BO2 (±0.8 kJ/mol):

isomer,enthalpy above the lowest of these (kJ/mol)
B(C[C@@H]1CO1)[C@@H]1CO1,0
B(C[C@@H]1CO1)[C@H]1CO1,4

C4H10O4S (±1.7 kJ/mol):

isomer,enthalpy above the lowest of these (kJ/mol)
CCCOS(=O)(=O)OC,46
CS(=O)(=O)OCCCO,39
CC(C)COS(=O)(=O)O,0
COCCOS(C)(=O)=O,92

C9H13O2PS (±2 kJ/mol):

isomer,enthalpy above the lowest of these (kJ/mol)
CP(C)CC(=O)SCc1ccco1,10
CP(C)c1cccc(S(C)(=O)=O)c1,1
CP(C)c1ccccc1S(C)(=O)=O,4
C[P@@](CS(C)(=O)=O)c1ccccc1,0
COc1cc(P(C)C)c(S)cc1O,10

C11H14ClO2P (±3 kJ/mol):

isomer,enthalpy above the lowest of these (kJ/mol)
CP(C)COC(=O)Cc1ccc(Cl)cc1,40
CP(C)[C@@H](O)C(=O)Cc1ccc(Cl)cc1,68
CP(C)[C@@](C)(Cl)c1ccccc1C(=O)O,19
CP(C)C[C@@H](C(=O)O)c1ccc(Cl)cc1,0
CP(C)CC(=O)OCc1ccc(Cl)cc1,28

C14H22N4O2S (±1.3 kJ/mol):

isomer,enthalpy above the lowest of these (kJ/mol)
CS[C@@]1(NC(=O)c2cnn[nH]2)[C@@H](C)CCC[C@@H]1/C=C/CO,0
CS[C@@]1(NC(=O)c2cnn[nH]2)[C@H](/C=C/CO)CCC[C@@H]1C,31
CS[C@@]1(NC(=O)c2cnn[nH]2)[C@H](C)CCC[C@H]1/C=C/CO,7
CS[C@@]1(NC(=O)c2cnn[nH]2)[C@H](/C=C\CO)CCC[C@@H]1C,29

C15H14S (±1.1 kJ/mol):

isomer,enthalpy above the lowest of these (kJ/mol)
CS/C=C/c1cccc(-c2ccccc2)c1,1
CS/C=C\c1cccc(-c2ccccc2)c1,0

C16H30S (±3 kJ/mol):

isomer,enthalpy above the lowest of these (kJ/mol)
CCC(C)(C)[C@@H]1CCCCC[C@H](SC2CC2)C1,82
C1CCCC(CC[C@@H]2CCCCCSC2)CC1,0